Bond strengths (calculated, isolated molecules, 298.15 K, ±0.5 kcal/mol):

C#CCN(C)C(C)(C)OC(=O)c1sc(OC)nc1F

bond  radicals formed                                              bond dissociation enthalpy (kcal/mol)
C-C   [C]#C + [CH2]N(C)C(C)(C)OC(=O)c1sc(OC)nc1F                   116.1
C-N   C#C[CH2] + C[N]C(C)(C)OC(=O)c1sc(OC)nc1F                     66.8
C-N   C#CC[N]C(C)(C)OC(=O)c1sc(OC)nc1F + methyl radical ([CH3])    79.6
C-N   C#CC[N]C + COc1nc(F)c(C(=O)O[C](C)C)s1                       81.4
C-C   C#CCN(C)[C](C)OC(=O)c1sc(OC)nc1F + methyl radical ([CH3])    85.5
C-O   C#CCN(C)[C](C)C + COc1nc(F)c(C([O])=O)s1                     87.7
C-O   C#CCN(C)C(C)(C)[O] + COc1nc(F)c([C]=O)s1                     97.3
C-C   C#CCN(C)C(C)(C)O[C]=O + COc1nc(F)[c]s1                       113.1
C-O   C#CCN(C)C(C)(C)OC(=O)c1s[c]nc1F + methoxy radical (C[O])     106.5
C-O   C#CCN(C)C(C)(C)OC(=O)c1sc([O])nc1F + methyl radical ([CH3])  57.6
C-F   C#CCN(C)C(C)(C)OC(=O)c1[c]nc(OC)s1 + fluorine atom ([F])     127.3
C-H   [C]#CCN(C)C(C)(C)OC(=O)c1sc(OC)nc1F + hydrogen atom ([H])    132.7
C-H   C#C[CH]N(C)C(C)(C)OC(=O)c1sc(OC)nc1F + hydrogen atom ([H])   82.4
C-H   C#CCN([CH2])C(C)(C)OC(=O)c1sc(OC)nc1F + hydrogen atom ([H])  95.2
C-H   C#CCN(C)C([CH2])(C)OC(=O)c1sc(OC)nc1F + hydrogen atom ([H])  103.4
C-H   C#CCN(C)C(C)(C)OC(=O)c1sc(O[CH2])nc1F + hydrogen atom ([H])  99.9

CCC1CCC(=O)C(S(C)(=O)=O)C1

bond  radicals formed                                         bond dissociation enthalpy (kcal/mol)
C-C   methyl radical ([CH3]) + [CH2]C1CCC(=O)C(S(C)(=O)=O)C1  87.6
C-C   ethyl radical ([CH2]C) + CS(=O)(=O)C1C[CH]CCC1=O        86.5
C-S   CCC1C[CH]C(=O)CC1 + C[S](=O)=O                          60.9
C-S   CCC1CCC(=O)C([S](=O)=O)C1 + methyl radical ([CH3])      71.9
C-H   [CH2]CC1CCC(=O)C(S(C)(=O)=O)C1 + hydrogen atom ([H])    101.4
C-H   C[CH]C1CCC(=O)C(S(C)(=O)=O)C1 + hydrogen atom ([H])     96.7
C-H   CC[C]1CCC(=O)C(S(C)(=O)=O)C1 + hydrogen atom ([H])      96.0
C-H   CCC1[CH]CC(=O)C(S(C)(=O)=O)C1 + hydrogen atom ([H])     97.0
C-H   CCC1C[CH]C(=O)C(S(C)(=O)=O)C1 + hydrogen atom ([H])     88.4
C-H   CCC1CCC(=O)[C](S(C)(=O)=O)C1 + hydrogen atom ([H])      92.1
C-H   [CH2]S(=O)(=O)C1CC(CC)CCC1=O + hydrogen atom ([H])      102.4
C-H   CCC1[CH]C(S(C)(=O)=O)C(=O)CC1 + hydrogen atom ([H])     95.7

CN(C)C1CCCC1C(N)=O

bond  radicals formed                               bond dissociation enthalpy (kcal/mol)
C-N   methyl radical ([CH3]) + C[N]C1CCCC1C(N)=O    77.7
C-N   C[N]C + NC(=O)C1[CH]CCC1                      79.0
C-C   CN(C)C1[CH]CCC1 + N[C]=O                      87.3
C-N   CN(C)C1CCCC1[C]=O + amino radical ([NH2])     100.3
C-H   [CH2]N(C)C1CCCC1C(N)=O + hydrogen atom ([H])  92.8
C-H   CN(C)[C]1CCCC1C(N)=O + hydrogen atom ([H])    90.1
C-H   CN(C)C1[CH]CCC1C(N)=O + hydrogen atom ([H])   96.6
C-H   CN(C)C1C[CH]CC1C(N)=O + hydrogen atom ([H])   96.9
C-H   CN(C)C1CC[CH]C1C(N)=O + hydrogen atom ([H])   97.5
C-H   CN(C)C1CCC[C]1C(N)=O + hydrogen atom ([H])    89.4
N-H   CN(C)C1CCCC1C([NH])=O + hydrogen atom ([H])   113.9

CN(CCN)C(=O)C[N+](=O)[O-]

bond  radicals formed                                       bond dissociation enthalpy (kcal/mol)
C-N   methyl radical ([CH3]) + NCC[N]C(=O)C[N+](=O)[O-]     88.7
C-N   C[N]C(=O)C[N+](=O)[O-] + [CH2]CN                      92.7
C-C   [CH2]N(C)C(=O)C[N+](=O)[O-] + [CH2]N                  77.2
C-N   [CH2]CN(C)C(=O)C[N+](=O)[O-] + amino radical ([NH2])  87.4
C-N   C[N]CCN + O=[C]C[N+](=O)[O-]                          92.8
C-C   CN([C]=O)CCN + [CH2][N+](=O)[O-]                      82.6
C-H   [CH2]N(CCN)C(=O)C[N+](=O)[O-] + hydrogen atom ([H])   92.8
C-H   CN([CH]CN)C(=O)C[N+](=O)[O-] + hydrogen atom ([H])    95.8
C-H   CN(C[CH]N)C(=O)C[N+](=O)[O-] + hydrogen atom ([H])    91.2
N-H   CN(CC[NH])C(=O)C[N+](=O)[O-] + hydrogen atom ([H])    100.2
C-H   CN(CCN)C(=O)[CH][N+](=O)[O-] + hydrogen atom ([H])    98.1
C-N   [CH2]C(=O)N(C)CCN + O=[N+][O-]                        55.1

CS(=O)(=O)c1cc(C#N)oc1-c1ccccc1

bond  radicals formed                                            bond dissociation enthalpy (kcal/mol)
C-S   methyl radical ([CH3]) + N#Cc1cc([S](=O)=O)c(-c2ccccc2)o1  74.4
C-S   C[S](=O)=O + N#Cc1c[c]c(-c2ccccc2)o1                       86.7
C-C   CS(=O)(=O)c1c[c]oc1-c1ccccc1 + [C]#N                       137.9
C-C   CS(=O)(=O)c1[c]oc(C#N)c1 + phenyl radical ([c]1ccccc1)     130.8
C-H   [CH2]S(=O)(=O)c1cc(C#N)oc1-c1ccccc1 + hydrogen atom ([H])  104.6
C-H   CS(=O)(=O)c1[c]c(C#N)oc1-c1ccccc1 + hydrogen atom ([H])    123.2
C-H   CS(=O)(=O)c1cc(C#N)oc1-c1[c]cccc1 + hydrogen atom ([H])    114.0
C-H   CS(=O)(=O)c1cc(C#N)oc1-c1c[c]ccc1 + hydrogen atom ([H])    113.2
C-H   CS(=O)(=O)c1cc(C#N)oc1-c1cc[c]cc1 + hydrogen atom ([H])    113.2

NCc1ccc(C2CC2)[nH]1

bond  radicals formed                                 bond dissociation enthalpy (kcal/mol)
C-N   amino radical ([NH2]) + [CH2]c1ccc(C2CC2)[nH]1  71.5
C-C   [CH2]N + [c]1ccc(C2CC2)[nH]1                    104.2
C-C   NCc1cc[c][nH]1 + [CH]1CC1                       119.6
N-H   [NH]Cc1ccc(C2CC2)[nH]1 + hydrogen atom ([H])    100.3
C-H   N[CH]c1ccc(C2CC2)[nH]1 + hydrogen atom ([H])    82.8
C-H   NCc1[c]cc(C2CC2)[nH]1 + hydrogen atom ([H])     119.0
C-H   NCc1c[c]c(C2CC2)[nH]1 + hydrogen atom ([H])     119.0
C-H   NCc1ccc([C]2CC2)[nH]1 + hydrogen atom ([H])     95.5
C-H   NCc1ccc(C2[CH]C2)[nH]1 + hydrogen atom ([H])    108.5
N-H   NCC1=CC=C(C2CC2)[N]1 + hydrogen atom ([H])      87.2

NCc1cccnc1Cc1ccccc1

bond  radicals formed                                 bond dissociation enthalpy (kcal/mol)
C-N   amino radical ([NH2]) + [CH2]c1cccnc1Cc1ccccc1  74.2
C-C   [CH2]N + [c]1cccnc1Cc1ccccc1                    96.3
C-C   NCc1[c]nccc1 + benzyl radical ([CH2]c1ccccc1)   87.4
C-C   [CH2]c1ncccc1CN + phenyl radical ([c]1ccccc1)   93.1
N-H   [NH]Cc1cccnc1Cc1ccccc1 + hydrogen atom ([H])    100.6
C-H   N[CH]c1cccnc1Cc1ccccc1 + hydrogen atom ([H])    80.6
C-H   NCc1[c]ccnc1Cc1ccccc1 + hydrogen atom ([H])     111.6
C-H   NCc1c[c]cnc1Cc1ccccc1 + hydrogen atom ([H])     113.2
C-H   NCc1cc[c]nc1Cc1ccccc1 + hydrogen atom ([H])     107.3
C-H   NCc1cccnc1[CH]c1ccccc1 + hydrogen atom ([H])    83.7
C-H   NCc1cccnc1Cc1[c]cccc1 + hydrogen atom ([H])     112.7
C-H   NCc1cccnc1Cc1c[c]ccc1 + hydrogen atom ([H])     112.5
C-H   NCc1cccnc1Cc1cc[c]cc1 + hydrogen atom ([H])     112.9

C=CCSCCN

bond  radicals formed                      bond dissociation enthalpy (kcal/mol)
C-C   vinyl radical ([CH]=C) + [CH2]SCCN   94.2
C-S   allyl radical ([CH2]C=C) + NCC[S]    60.0
C-S   C=CC[S] + [CH2]CN                    76.2
C-C   [CH2]SCC=C + [CH2]N                  76.1
C-N   [CH2]CSCC=C + amino radical ([NH2])  85.3
C-H   [CH]=CCSCCN + hydrogen atom ([H])    111.4
C-H   C=[C]CSCCN + hydrogen atom ([H])     109.1
C-H   C=C[CH]SCCN + hydrogen atom ([H])    83.1
C-H   C=CCS[CH]CN + hydrogen atom ([H])    94.0
C-H   C=CCSC[CH]N + hydrogen atom ([H])    89.9
N-H   C=CCSCC[NH] + hydrogen atom ([H])    100.4